## Calculated electron affinities of radicals (isolated molecules, 298.15 K, ±0.6 kcal/mol)

radical: anion | electron affinity (kcal/mol)
C=CC(NC=C[NH])C(=O)OC: C=CC(NC=C[NH-])C(=O)OC | 20.4
C=CC([N]C=CN)C(=O)OC: C=CC([N-]C=CN)C(=O)OC | 21.6
C=CC([N]C=CCN)C1CC1: C=CC([N-]C=CCN)C1CC1 | 34.1
C=C[C](NC=CN)C(=O)OC: C=C[C-](NC=CN)C(=O)OC | 34.3
C=C[C](NC=CF)S(C)=O: C=C[C-](NC=CF)S(C)=O | 36.5
C=CC([N]C=CNC(C)=O)C1CO1: C=CC([N-]C=CNC(C)=O)C1CO1 | 37.6
C=CC([N]C=CCl)C(=C)C: C=CC([N-]C=CCl)C(=C)C | 40.5
[CH2]C(=O)NC=CNC(C=C)C1CO1: C=CC(NC=CNC([CH2-])=O)C1CO1 | 41.1
C=CC([N]C=CNC(C)=O)B(O)O: C=CC([N-]C=CNC(C)=O)B(O)O | 41.6
C=CC([N]C=CF)S(C)=O: C=CC([N-]C=CF)S(C)=O | 45.3
C=CC(NC=C[N]C(C)=O)C1CO1: C=CC(NC=C[N-]C(C)=O)C1CO1 | 48.8
[CH2]C(=O)NC=CNC(C=C)[N+](=O)[O-]: C=CC(NC=CNC([CH2-])=O)[N+](=O)[O-] | 49.3
C=CC([N]C=CNC(C)=O)[N+](=O)[O-]: C=CC([N-]C=CNC(C)=O)[N+](=O)[O-] | 50.1
[CH2]C(=O)NC=CNC(C=C)B(O)O: C=CC(NC=CNC([CH2-])=O)B(O)O | 51.2
[CH2]S(=O)C(C=C)NC=CF: C=CC(NC=CF)S([CH2-])=O | 52.2
[CH2]C(=O)OC(C=C)NC=CCO: C=CC(NC=CCO)OC([CH2-])=O | 52.5
C=CC(NC=C[N]C(C)=O)B(O)O: C=CC(NC=C[N-]C(C)=O)B(O)O | 53.2
C=CC(NC=C[N]C(C)=O)[N+](=O)[O-]: C=CC(NC=C[N-]C(C)=O)[N+](=O)[O-] | 55.7